Bond dissociation enthalpies, computed (gas phase, 298.15 K, machine-learned potential, ±0.5 kcal/mol):

CC(=O)OCNC(=O)NCCO:

bond: radicals formed | bond dissociation enthalpy (kcal/mol)
- C-C: [CH2]NC(=O)NCOC(C)=O + [CH2]O | 81.8
- C-O: CC([O])=O + [CH2]NC(=O)NCCO | 86.2
- C-H: CC(=O)OCNC(=O)N[CH]CO + [H] | 92.6
- C-N: CC(=O)OCNC([NH])=O + [CH2]CO | 93.4
- C-C: [CH3] + O=[C]OCNC(=O)NCCO | 94.6
- C-N: [CH2]OC(C)=O + [NH]C(=O)NCCO | 94.7
- C-N: CC(=O)OCN[C]=O + [NH]CCO | 94.9
- C-H: CC(=O)OCNC(=O)NC[CH]O + [H] | 94.9
- C-O: [CH2]CNC(=O)NCOC(C)=O + [OH] | 95.6
- C-N: CC(=O)OC[NH] + O=[C]NCCO | 96.9
- C-H: [CH2]C(=O)OCNC(=O)NCCO + [H] | 98.5
- C-H: CC(=O)O[CH]NC(=O)NCCO + [H] | 98.7
- C-O: C[C]=O + [O]CNC(=O)NCCO | 100.9
- N-H: CC(=O)OCNC(=O)[N]CCO + [H] | 103.0
- O-H: CC(=O)OCNC(=O)NCC[O] + [H] | 104.5
- N-H: CC(=O)OC[N]C(=O)NCCO + [H] | 105.7

Cc1ncc(C(F)F)o1:

- C-H: [CH2]c1ncc(C(F)F)o1 + [H] | 90.9
- C-H: Cc1ncc([C](F)F)o1 + [H] | 95.0
- C-F: Cc1ncc([CH]F)o1 + [F] | 106.0
- C-C: Cc1nc[c]o1 + F[CH]F | 112.7
- C-C: [CH3] + FC(F)c1cn[c]o1 | 114.9
- C-H: Cc1n[c]c(C(F)F)o1 + [H] | 119.1

CSCCC(C)C#N:

- C-S: C[S] + [CH2]CC(C)C#N | 73.3
- C-S: [CH3] + CC(C#N)CC[S] | 73.4
- C-C: [CH2]CSC + C[CH]C#N | 81.0
- C-C: CSCC[CH]C#N + [CH3] | 83.1
- C-C: [CH2]SC + [CH2]C(C)C#N | 83.8
- C-H: CSCC[C](C)C#N + [H] | 90.3
- C-H: CS[CH]CC(C)C#N + [H] | 92.5
- C-H: [CH2]SCCC(C)C#N + [H] | 93.3
- C-H: CSC[CH]C(C)C#N + [H] | 99.3
- C-H: [CH2]C(C#N)CCSC + [H] | 102.9
- C-C: C[CH]CCSC + [C]#N | 120.2

N#CC(N)(Cc1ccc(N)cc1)C(=O)O:

- C-C: N#C[C](N)C(=O)O + [CH2]c1ccc(N)cc1 | 53.3
- C-C: N#C[C](N)Cc1ccc(N)cc1 + O=[C]O | 72.1
- C-N: N#C[C](Cc1ccc(N)cc1)C(=O)O + [NH2] | 73.9
- C-H: N#CC(N)([CH]c1ccc(N)cc1)C(=O)O + [H] | 91.7
- N-H: N#CC(N)(Cc1ccc([NH])cc1)C(=O)O + [H] | 92.1
- C-C: [C]#N + N[C](Cc1ccc(N)cc1)C(=O)O | 95.0
- N-H: N#CC([NH])(Cc1ccc(N)cc1)C(=O)O + [H] | 103.7
- C-N: N#CC(N)(Cc1cc[c]cc1)C(=O)O + [NH2] | 105.2
- C-C: [CH2]C(N)(C#N)C(=O)O + Nc1cc[c]cc1 | 108.1
- C-O: N#CC(N)([C]=O)Cc1ccc(N)cc1 + [OH] | 109.1
- O-H: N#CC(N)(Cc1ccc(N)cc1)C([O])=O + [H] | 110.3
- C-H: N#CC(N)(Cc1[c]cc(N)cc1)C(=O)O + [H] | 112.4
- C-H: N#CC(N)(Cc1c[c]c(N)cc1)C(=O)O + [H] | 113.6

CN(C)CC(O)(C#N)CCl:

- C-C: [CH2]N(C)C + N#C[C](O)CCl | 72.1
- C-C: CN(C)C[C](O)C#N + [CH2]Cl | 73.6
- C-N: [CH3] + C[N]CC(O)(C#N)CCl | 78.5
- C-N: C[N]C + [CH2]C(O)(C#N)CCl | 82.8
- C-Cl: [CH2]C(O)(C#N)CN(C)C + [Cl] | 84.7
- C-O: CN(C)C[C](C#N)CCl + [OH] | 86.4
- C-H: CN(C)[CH]C(O)(C#N)CCl + [H] | 93.4
- C-H: [CH2]N(C)CC(O)(C#N)CCl + [H] | 94.5
- C-H: CN(C)CC(O)(C#N)[CH]Cl + [H] | 99.6
- O-H: CN(C)CC([O])(C#N)CCl + [H] | 103.4
- C-C: CN(C)C[C](O)CCl + [C]#N | 106.5

CN(C)COC(=N)CF:

- C-O: [CH2]N(C)C + N=C([O])CF | 79.6
- C-N: [CH3] + C[N]COC(=N)CF | 81.6
- C-N: C[N]C + [CH2]OC(=N)CF | 83.8
- C-C: CN(C)CO[C]=N + [CH2]F | 93.4
- C-H: [CH2]N(C)COC(=N)CF + [H] | 93.7
- C-H: CN(C)COC(=N)[CH]F + [H] | 94.0
- C-H: CN(C)[CH]OC(=N)CF + [H] | 96.4
- C-O: CN(C)C[O] + N=[C]CF | 99.6
- N-H: CN(C)COC(=[N])CF + [H] | 101.9
- C-F: [CH2]C(=N)OCN(C)C + [F] | 105.5

C=C(c1cc2c(cc1Cl)CCCC2)S(N)(=O)=O:

- C-S: C=[C]c1cc2c(cc1Cl)CCCC2 + N[S](=O)=O | 75.2
- N-S: C=C(c1cc2c(cc1Cl)CCCC2)[S](=O)=O + [NH2] | 78.1
- C-H: C=C(c1cc2c(cc1Cl)[CH]CCC2)S(N)(=O)=O + [H] | 85.7
- C-H: C=C(c1cc2c(cc1Cl)CCC[CH]2)S(N)(=O)=O + [H] | 86.5
- C-Cl: C=C(c1[c]cc2c(c1)CCCC2)S(N)(=O)=O + [Cl] | 96.7
- C-H: C=C(c1cc2c(cc1Cl)CC[CH]C2)S(N)(=O)=O + [H] | 98.8
- C-H: C=C(c1cc2c(cc1Cl)C[CH]CC2)S(N)(=O)=O + [H] | 98.9
- N-H: C=C(c1cc2c(cc1Cl)CCCC2)S([NH])(=O)=O + [H] | 107.5
- C-H: [CH]=C(c1cc2c(cc1Cl)CCCC2)S(N)(=O)=O + [H] | 111.8
- C-H: C=C(c1[c]c2c(cc1Cl)CCCC2)S(N)(=O)=O + [H] | 113.9
- C-H: C=C(c1cc2c([c]c1Cl)CCCC2)S(N)(=O)=O + [H] | 114.0
- C-C: C=[C]S(N)(=O)=O + Clc1[c]cc2c(c1)CCCC2 | 118.4

NCOc1nn[nH]n1:

- C-O: [CH2]N + [O]c1nn[nH]n1 | 72.9
- C-N: [NH2] + [CH2]Oc1nn[nH]n1 | 93.2
- C-H: N[CH]Oc1nn[nH]n1 + [H] | 98.6
- N-H: NCOC1=N[N]N=N1 + [H] | 100.7
- N-H: [NH]COc1nn[nH]n1 + [H] | 105.2
- C-O: NC[O] + [c]1nn[nH]n1 | 113.6